Conformers of COC(=O)c1cccc2onc([C@H](O)[C@H]3C[C@@H]4CNCC[C@@H]4C3)c12, computed (gas phase, atoms numbered as in the SMILES, hydrogens last, ±0.004 eV)

conformer	shape	relative energy (eV)
1	C1-O2-C3-O4 3°; O2-C3-C5-C6 -149°; N11-C12-C13-O14 9°; C12-C13-O14-H32 -10°; C12-C13-C15-C16 66°; C16 on C17 axial; C23 on C22 equatorial; hydrogen bond O14-H···N11 2.03 Å	0.000
2	C1-O2-C3-O4 4°; O2-C3-C5-C6 -149°; N11-C12-C13-O14 10°; C12-C13-O14-H32 -12°; C12-C13-C15-C16 60°; C16 on C17 equatorial; C23 on C22 axial; hydrogen bond O14-H···N11 2.04 Å	0.022
3	C1-O2-C3-O4 -1°; O2-C3-C5-C6 -28°; N11-C12-C13-O14 -125°; C12-C13-O14-H32 -60°; C12-C13-C15-C16 -65°; C16 on C17 axial; C23 on C22 equatorial; hydrogen bond O14-H···O4 1.75 Å	0.047
4	C1-O2-C3-O4 1°; O2-C3-C5-C6 29°; N11-C12-C13-O14 30°; C12-C13-O14-H32 -38°; C12-C13-C15-C16 -61°; C16 on C17 equatorial; C23 on C22 axial; hydrogen bond O14-H···N11 2.19 Å	0.089
5	C1-O2-C3-O4 -4°; O2-C3-C5-C6 68°; N11-C12-C13-O14 -137°; C12-C13-O14-H32 65°; C12-C13-C15-C16 177°; C16 on C17 equatorial; C23 on C22 axial	0.136